# Conformers (calculated, gas phase, atoms numbered as in the SMILES, hydrogens last, ±0.4 kJ/mol)

## Cc1cc(O)c(CC(=O)c2cccc(CO)c2)cc1C(=O)O

conformer	shape	energy above the lowest (kJ/mol)
1	C3-C4-O5-H27 -159°; C4-C6-C7-C8 -69°; C6-C7-C8-O9 84°; C7-C8-C10-C11 -176°; C13-C14-C15-O16 133°; hydrogen bond O5-H···O9 1.83 Å	0.0
2	C3-C4-O5-H27 -159°; C4-C6-C7-C8 -68°; C6-C7-C8-O9 82°; C7-C8-C10-C11 5°; C13-C14-C15-O16 -45°; hydrogen bond O5-H···O9 1.82 Å	0.4
3	C3-C4-O5-H27 -158°; C4-C6-C7-C8 -69°; C6-C7-C8-O9 80°; C7-C8-C10-C11 10°; C13-C14-C15-O16 -5°; hydrogen bond O5-H···O9 1.81 Å	2.1
4	C3-C4-O5-H27 157°; C4-C6-C7-C8 70°; C6-C7-C8-O9 -79°; C7-C8-C10-C11 -4°; C13-C14-C15-O16 11°; hydrogen bond O5-H···O9 1.80 Å	2.2
5	C3-C4-O5-H27 158°; C4-C6-C7-C8 69°; C6-C7-C8-O9 -81°; C7-C8-C10-C11 -7°; C13-C14-C15-O16 167°; hydrogen bond O5-H···O9 1.81 Å	7.3

## Cc1cc(O)c([N+](=O)[O-])c(/C=N/O)c1

conformer	shape	energy above the lowest (kJ/mol)
1	C3-C4-O5-H19 175°; C4-C6-N7-O8 20°; C6-C10-C11-N12 -149°; C11-N12-O13-H21 -177°; hydrogen bond O5-H···O8 1.71 Å	0.0
2	C3-C4-O5-H19 170°; C4-C6-N7-O8 -140°; C6-C10-C11-N12 38°; C11-N12-O13-H21 179°; hydrogen bond O5-H···O9 1.79 Å	11.5

## Cc1cc(O)c2ccc(S(N)(=O)=O)cc2c1

conformer	shape	energy above the lowest (kJ/mol)
1	C3-C4-O5-H21 0°; C8-C9-S10-N11 -79°; C9-S10-N11-H24 66°	0.0
2	C3-C4-O5-H21 1°; C8-C9-S10-N11 -73°; C9-S10-N11-H24 127°	0.0
3	C3-C4-O5-H21 -177°; C8-C9-S10-N11 70°; C9-S10-N11-H24 -131°	6.1

## Cc1cc(O)c[nH]1

conformer	shape	energy above the lowest (kJ/mol)
1	C3-C4-O5-H12 3°	0.0
2	C3-C4-O5-H12 179°	0.4